Enthalpies of isomers (calculated, isolated molecules, 298.15 K, ±0.2 kcal/mol)

**C8H11N**

isomer,relative enthalpy (kcal/mol)
C#C/C=C\N[C@H](C)C=C,0.0
C#C/C=C/N[C@H](C)C=C,1.9

**C5H7BClNO4**

isomer,relative enthalpy (kcal/mol)
O=C1NC(=O)[C@H](B(O)O)[C@H]1CCl,0.0
O=C1NC(=O)[C@@H](B(O)O)[C@H]1CCl,0.3

**C8H15NO**

isomer,relative enthalpy (kcal/mol)
O[C@H]1CCC[C@H]2CNC[C@H]21,0.0
O[C@H]1CCC[C@H]2CNC[C@@H]21,1.7
O[C@H]1CCC[C@@H]2CNC[C@@H]21,1.9
O[C@H]1CCC[C@@H]2CNC[C@H]21,2.7